## Tautomers, calculated (gas phase, 298.15 K, ±2 kJ/mol)

tautomer A: tautomer B | ΔH (A to B) (kJ/mol) | ΔG (A to B) (kJ/mol) | B at equilibrium (%)
C=Cc1ccc(OC(C)=O)s1: C=Cc1ccc(OC(=C)O)s1 | 108 | 110 | <1
CCc1cccc(NCNC(C)=O)c1: CCc1cccc(NCN=C(C)O)c1 | 52 | 57 | <1
CCc1cccc(NCNC(C)=O)c1: C=C(O)NCNc1cccc(CC)c1 | 110 | 113 | <1
Cc1nc(C(=O)O)co1: C=C1NC(C(=O)O)=CO1 | 101 | 101 | <1
O=C(NCCl)OCCc1ccccc1: OC(=NCCl)OCCc1ccccc1 | 79 | 80 | <1
COC(=O)C(N)C(=O)NCCc1ccccc1: COC(O)=C(N)C(=O)NCCc1ccccc1 | 42 | 43 | <1
COC(=O)C(N)C(=O)NCCc1ccccc1: COC(=O)C(=N)C(O)NCCc1ccccc1 | 106 | 106 | <1
COC(=O)C(N)C(=O)NCCc1ccccc1: COC(O)C(=N)C(O)=NCCc1ccccc1 | 135 | 135 | <1
CC(=O)Nc1c[nH]c(C(C)(C)C)n1: C=C(O)Nc1c[nH]c(C(C)(C)C)n1 | 107 | 110 | <1
CC(=O)Nc1c[nH]c(C(C)(C)C)n1: CC(O)=Nc1cnc(C(C)(C)C)[nH]1 | 56 | 58 | <1
CC(=O)Nc1c[nH]c(C(C)(C)C)n1: C=C(O)Nc1cnc(C(C)(C)C)[nH]1 | 122 | 122 | <1
CC(=O)Nc1c[nH]c(C(C)(C)C)n1: CC(=O)Nc1cnc(C(C)(C)C)[nH]1 | 11 | 10 | 1
N#CCC(O)C[N+](=O)[O-]: N#CCC(O)C=[N+]([O-])O | 53 | 52 | <1